Isomers, computed (isolated molecules, 298.15 K):

C15H26N2O (±0.03 eV):

| isomer | ΔH relative to the lowest isomer listed (eV) |
| --- | --- |
| NC(=O)[C@H]1NCC[C@H]2[C@@H]3CCCC[C@@H]3CCC[C@H]21 | 0.000 |
| O=C(NC1CCCCC1)[C@H]1CC[C@@H]2CNC[C@H]2C1 | 0.068 |
| O=C(CC1CCCCC1)N1CN[C@H]2CCCC[C@@H]21 | 0.260 |
| CCO[C@]1([C@H](C)c2cnc[nH]2)CCC[C@@H]1C(C)C | 1.002 |
| OC[C@@H]1CC[C@H](/N=C/[C@H]2CN[C@@H]3CCC[C@H]23)CC1 | 1.386 |
| C=CN1CC[C@]23[C@H](CCO)CCC[C@H]2C[C@H](N)[C@H]13 | 1.417 |
| O/N=C\[C@H]1C[C@H]1CC[C@H]1CC[C@H]2CCCC[C@@H]2N1 | 2.901 |
| C#C[C@H](N)[C@H]1CCCC[C@H]2[C@H](C)[C@H](OC)NC[C@@H]21 | 3.001 |

C6H13NO2 (±0.008 eV):

| isomer | ΔH relative to the lowest isomer listed (eV) |
| --- | --- |
| CO[C@H]1CCN[C@@H]1CO | 0.000 |
| CO[C@H]1CCN[C@H]1CO | 0.090 |

C12H15N (±0.01 eV):

| isomer | ΔH relative to the lowest isomer listed (eV) |
| --- | --- |
| c1cnc2c(c1)C[C@H]1CCC[C@H]1C2 | 0.000 |
| c1cnc2c(c1)C[C@H]1CCC[C@@H]1C2 | 0.005 |

C7H14O4 (±0.009 eV):

| isomer | ΔH relative to the lowest isomer listed (eV) |
| --- | --- |
| OCCC[C@H](O)[C@@H](O)[C@H]1CO1 | 0.000 |
| OCCC[C@H](O)[C@@H](O)[C@@H]1CO1 | 0.008 |
| OCCC[C@H](O)[C@H](O)[C@H]1CO1 | 0.020 |
| OCCC[C@H](O)[C@H](O)[C@@H]1CO1 | 0.039 |

C15H23BrN3O3P (±0.04 eV):

| isomer | ΔH relative to the lowest isomer listed (eV) |
| --- | --- |
| CO[C@]1(C(=O)n2cnc(Br)c2)CCC[C@H](N(C(C)=O)P(C)C)C1 | 0.000 |
| C[C@H]1C[C@@H]2C[C@H](/C=N/OC#N)[C@H](P(C)C)[C@H]2CC[C@]1(Br)[N+](=O)[O-] | 5.435 |

C12H14O (±0.01 eV):

| isomer | ΔH relative to the lowest isomer listed (eV) |
| --- | --- |
| C=C(C)/C=C/c1cccc(OC)c1 | 0.000 |
| C=C(C)/C=C\c1cccc(OC)c1 | 0.256 |

C6H12OS (±0.008 eV):

| isomer | ΔH relative to the lowest isomer listed (eV) |
| --- | --- |
| CS/C=C\CCCO | 0.000 |
| CS/C=C/CCCO | 0.104 |

C4H4ClN (±0.007 eV):

| isomer | ΔH relative to the lowest isomer listed (eV) |
| --- | --- |
| N#CC/C=C\Cl | 0.000 |
| N#CC/C=C/Cl | 0.001 |